Conformers of CC(C)c1cnccc1/C=C/N(C(=O)O)C(=O)Nc1ccccc1, calculated (isolated molecules, atoms numbered as in the SMILES, hydrogens last, ±0.4 kJ/mol)

{"conformer": "1", "shape": "C1-C2-C4-C5 22°; C8-C9-C10-C11 22°; C10-C11-N12-C13 123°; C11-N12-C13-O14 -1°; N12-C13-O15-H37 0°; hydrogen bond O15-H···O17 1.62 Å", "delta_e_kj_per_mol": 0.0}
{"conformer": "2", "shape": "C1-C2-C4-C5 122°; C8-C9-C10-C11 -32°; C10-C11-N12-C13 -50°; C11-N12-C13-O14 179°; N12-C13-O15-H37 -179°; hydrogen bond N18-H···O14 1.78 Å", "delta_e_kj_per_mol": 8.7}
{"conformer": "3", "shape": "C1-C2-C4-C5 -109°; C8-C9-C10-C11 -33°; C10-C11-N12-C13 140°; C11-N12-C13-O14 177°; N12-C13-O15-H37 180°; hydrogen bond N18-H···O14 1.76 Å", "delta_e_kj_per_mol": 8.8}
{"conformer": "4", "shape": "C1-C2-C4-C5 32°; C8-C9-C10-C11 -35°; C10-C11-N12-C13 60°; C11-N12-C13-O14 -178°; N12-C13-O15-H37 1°; hydrogen bond N18-H···O14 1.79 Å", "delta_e_kj_per_mol": 12.8}
{"conformer": "5", "shape": "C1-C2-C4-C5 103°; C8-C9-C10-C11 122°; C10-C11-N12-C13 -6°; C11-N12-C13-O14 176°; N12-C13-O15-H37 -180°; hydrogen bond N18-H···O14 1.74 Å", "delta_e_kj_per_mol": 18.6}